Computed isomers (gas phase, 298.15 K):

C7H9NO3 (±0.5 kcal/mol):

{"isomer": "CO[C@@H]1C=C[C@H]([N+](=O)[O-])C=C1", "relative_enthalpy_kcal_per_mol": 64.2}
{"isomer": "CC(=O)O[C@@H]1[C@H]2[C@H](C(N)=O)[C@@H]12", "relative_enthalpy_kcal_per_mol": 0.0}

C9H12O3 (±0.2 kcal/mol):

{"isomer": "CC(=O)[C@H](O)/C=C\\C(=O)C1CC1", "relative_enthalpy_kcal_per_mol": 0.2}
{"isomer": "CC(=O)[C@H](O)/C=C/C(=O)C1CC1", "relative_enthalpy_kcal_per_mol": 0.0}

C6H11NO3 (±0.2 kcal/mol):

{"isomer": "CC(=O)OC/C=N\\CCO", "relative_enthalpy_kcal_per_mol": 3.7}
{"isomer": "CC(=O)OC/C=N/CCO", "relative_enthalpy_kcal_per_mol": 0.0}

C5H6O2 (±0.17 kcal/mol):

{"isomer": "O=C[C@H]1C[C@H]1C=O", "relative_enthalpy_kcal_per_mol": 2.5}
{"isomer": "O=C[C@H]1C[C@@H]1C=O", "relative_enthalpy_kcal_per_mol": 0.0}

C8H12N2O3S2 (±0.2 kcal/mol):

{"isomer": "C#C[C@]1(/C(=N\\O)S(N)(=O)=O)CCC[C@@H]1S", "relative_enthalpy_kcal_per_mol": 2.5}
{"isomer": "C#C[C@]1(/C(=N\\O)S(N)(=O)=O)CCC[C@H]1S", "relative_enthalpy_kcal_per_mol": 1.4}
{"isomer": "C#C[C@]1(/C(=N/O)S(N)(=O)=O)CCC[C@@H]1S", "relative_enthalpy_kcal_per_mol": 1.2}
{"isomer": "C#C[C@]1(/C(=N/O)S(N)(=O)=O)CCC[C@H]1S", "relative_enthalpy_kcal_per_mol": 0.0}

C7H11NO (±0.19 kcal/mol):

{"isomer": "C=CO[C@H](C=C)/C=C/N", "relative_enthalpy_kcal_per_mol": 1.1}
{"isomer": "C=CO[C@H](C=C)/C=C\\N", "relative_enthalpy_kcal_per_mol": 0.0}

C4H9ClOS2 (±0.4 kcal/mol):

{"isomer": "C[S@](=O)CSCCCl", "relative_enthalpy_kcal_per_mol": 8.2}
{"isomer": "COCSSCCCl", "relative_enthalpy_kcal_per_mol": 0.0}

C6H10O4S (±0.2 kcal/mol):

{"isomer": "COC(=O)C/C=C\\S(C)(=O)=O", "relative_enthalpy_kcal_per_mol": 0.3}
{"isomer": "COC(=O)C/C=C/S(C)(=O)=O", "relative_enthalpy_kcal_per_mol": 0.0}